# Bond lengths and angles, computed (gas phase, atoms numbered as in the SMILES, hydrogens last)

## CC(C)COC(=O)c1cccc(CO)c1

bond: length (Å)
C1-C2: 1.523
C2-C3: 1.522
C2-C4: 1.518
C4-O5: 1.439
O5-C6: 1.342
C6=O7: 1.207
C6-C8: 1.487
C8:C9: 1.392
C9:C10: 1.392
C10:C11: 1.388
C11:C12: 1.397
C12-C13: 1.506
C13-O14: 1.420
C12:C15: 1.388
C15:C8: 1.395
C1-H16: 1.089
C1-H17: 1.092
C1-H18: 1.090
C2-H19: 1.092
C3-H20: 1.089
C3-H21: 1.089
C3-H22: 1.092
C4-H23: 1.089
C4-H24: 1.088
C9-H25: 1.079
C10-H26: 1.081
C11-H27: 1.082
C13-H28: 1.093
C13-H29: 1.089
O14-H30: 0.959
C15-H31: 1.082

angle: value (degrees)
C1-C2-C3: 111.3
C1-C2-C4: 108.7
C3-C2-C4: 111.1
C2-C4-O5: 111.9
C4-O5-C6: 115.4
O5-C6-O7: 123.8
O5-C6-C8: 112.3
O7-C6-C8: 123.9
C6-C8-C9: 122.2
C6-C8-C15: 117.7
C9-C8-C15: 120.1
C8-C9-C10: 119.5
C9-C10-C11: 120.2
C10-C11-C12: 120.5

## NCC(=O)CC(=O)S

bond: length (Å)
N1-C2: 1.444
C2-C3: 1.516
C3=O4: 1.207
C3-C5: 1.526
C5-C6: 1.517
C6=O7: 1.204
C6-S8: 1.773
N1-H9: 1.012
N1-H10: 1.011
C2-H11: 1.095
C2-H12: 1.092
C5-H13: 1.090
C5-H14: 1.087
S8-H15: 1.338

angle: value (degrees)
N1-C2-C3: 115.8
C2-C3-O4: 122.9
C2-C3-C5: 116.2
O4-C3-C5: 120.9
C3-C5-C6: 108.8
C5-C6-O7: 123.1
C5-C6-S8: 113.2
O7-C6-S8: 123.7

## C=Cc1ccc(-c2ccc(OC)cc2)cc1

bond: length (Å)
C1=C2: 1.337
C2-C3: 1.467
C3:C4: 1.396
C4:C5: 1.389
C5:C6: 1.396
C6-C7: 1.476
C7:C8: 1.401
C8:C9: 1.382
C9:C10: 1.396
C10-O11: 1.359
O11-C12: 1.414
C10:C13: 1.391
C13:C14: 1.393
C6:C15: 1.401
C15:C16: 1.385
C16:C3: 1.399
C14:C7: 1.392
C1-H17: 1.081
C1-H18: 1.079
C2-H19: 1.084
C4-H20: 1.083
C5-H21: 1.082
C8-H22: 1.082
C9-H23: 1.081
C12-H24: 1.085
C12-H25: 1.091
C12-H26: 1.091
C13-H27: 1.079
C14-H28: 1.082
C15-H29: 1.082
C16-H30: 1.081

angle: value (degrees)
C1-C2-C3: 126.6
C2-C3-C4: 119.2
C2-C3-C16: 123.1
C4-C3-C16: 117.8
C3-C4-C5: 121.4
C4-C5-C6: 120.8
C5-C6-C7: 121.3
C5-C6-C15: 117.9
C7-C6-C15: 120.9
C6-C7-C8: 121.1
C6-C7-C14: 121.1
C8-C7-C14: 117.7
C7-C8-C9: 121.3
C8-C9-C10: 120.1

## CN(c1cccc(N)c1NN)[C@H]1CC[C@H](C#N)S[C@]1(NO)C(N)=O

bond: length (Å)
C1-N2: 1.461
N2-C3: 1.444
C3:C4: 1.399
C4:C5: 1.385
C5:C6: 1.389
C6:C7: 1.392
C7-N8: 1.387
C7:C9: 1.414
C9-N10: 1.403
N10-N11: 1.432
N2-C12: 1.470
C12-C13: 1.530
C13-C14: 1.525
C14-C15: 1.527
C15-C16: 1.461
C16#N17: 1.156
C15-S18: 1.819
S18-C19: 1.849
C19-N20: 1.443
N20-O21: 1.428
C19-C22: 1.539
C22-N23: 1.350
C22=O24: 1.219
C9:C3: 1.402
C19-C12: 1.553
C1-H25: 1.090
C1-H26: 1.098
C1-H27: 1.087
C4-H28: 1.081
C5-H29: 1.081
C6-H30: 1.083
N8-H31: 1.011
N8-H32: 1.006
N10-H33: 1.013
N11-H34: 1.011
N11-H35: 1.016
C12-H36: 1.092
C13-H37: 1.092
C13-H38: 1.088
C14-H39: 1.091
C14-H40: 1.091
C15-H41: 1.093
N20-H42: 1.012
O21-H43: 0.967
N23-H44: 1.005
N23-H45: 1.004

angle: value (degrees)
C1-N2-C3: 111.8
C1-N2-C12: 112.2
C3-N2-C12: 118.6
N2-C3-C4: 121.1
N2-C3-C9: 118.3
C4-C3-C9: 120.3
C3-C4-C5: 120.1
C4-C5-C6: 119.8
C5-C6-C7: 121.2
C6-C7-N8: 120.9
C6-C7-C9: 119.2
N8-C7-C9: 119.8
C7-C9-N10: 120.4
C7-C9-C3: 119.3